**Isomers (calculated, isolated molecules, 298.15 K)**

**C20H24N2O2 (±4 kJ/mol)**

| isomer | ΔH relative to the lowest isomer listed (kJ/mol) |
| --- | --- |
| COc1cc(/N=C\[C@@H]2C[C@H](C)C[C@@H](/C=N/O)C2)cc2ccccc12 | 203.8 |
| O=C(OC/C=C/c1cnc2ccncc2c1)C1CCCCCCC1 | 79.3 |
| O=C(Oc1cccnn1)[C@@H]1C[C@@H]2CC[C@@H](C#CC3CCCC3)C[C@@H]21 | 329.2 |
| CC(C)(C)[C@@H]1Cc2ccccc2[C@H](C(=O)Oc2ccncc2)CN1 | 30.2 |
| NC(=O)/C(=N\O)[C@@]12CCC[C@@H]1CCCC[C@@H]2C#Cc1ccccc1 | 274.3 |
| CC(C)(c1cccc(OC(=O)[C@@H]2CCC[C@@H]3C[C@@H]32)c1)c1cnc[nH]1 | 70.8 |
| CCO[C@@H]1CCC[C@H](/N=C/c2cc(C(N)=O)c3ccccc3c2)C1 | 0.0 |
| CC(=O)c1cc(C)cc([C@@H](N)N(C)C)c1CC(=O)c1ccccc1 | 57.1 |

**C8H11NO2 (±0.9 kJ/mol)**

| isomer | ΔH relative to the lowest isomer listed (kJ/mol) |
| --- | --- |
| N/C=C/C=C\C=C/CC(=O)O | 7.9 |
| N/C=C/C=C/C=C/CC(=O)O | 0.0 |
| N/C=C/C=C\C=C\CC(=O)O | 4.6 |
| N/C=C/C=C/C=C\CC(=O)O | 3.2 |

**C6H15NO (±1.5 kJ/mol)**

| isomer | ΔH relative to the lowest isomer listed (kJ/mol) |
| --- | --- |
| CO[C@@H](C)CN(C)C | 48.0 |
| CCC[C@@H](N)COC | 0.0 |
| CCCC[N+](C)(C)[O-] | 181.8 |
| C[C@@H](CCO)N(C)C | 1.1 |

**C13H13NO2 (±1.1 kJ/mol)**

| isomer | ΔH relative to the lowest isomer listed (kJ/mol) |
| --- | --- |
| O=[N+]([O-])c1ccc(/C=C/C=C\C2CC2)cc1 | 5.1 |
| O=[N+]([O-])c1ccc(/C=C/C=C/C2CC2)cc1 | 0.0 |
| O=[N+]([O-])c1ccc(/C=C\C=C\C2CC2)cc1 | 10.0 |
| O=[N+]([O-])c1ccc(/C=C\C=C/C2CC2)cc1 | 15.5 |

**C13H11BN4O5S (±1.4 kJ/mol)**

| isomer | ΔH relative to the lowest isomer listed (kJ/mol) |
| --- | --- |
| O=[N+]([O-])c1nccc2c(C#CO[C@@H]3CCS[C@H]3B(O)O)nncc12 | 0.0 |
| O=[N+]([O-])c1nccc2c(C#CO[C@@H]3CCS[C@@H]3B(O)O)nncc12 | 0.2 |

**C14H21N2OP (±1.2 kJ/mol)**

| isomer | ΔH relative to the lowest isomer listed (kJ/mol) |
| --- | --- |
| C[C@@H]1C[C@@H](P(C)C)[C@H](/N=C(\O)c2cccnc2)C1 | 0.0 |
| C[C@@H]1C[C@@H](/N=C(\O)c2cccnc2)[C@@H](P(C)C)C1 | 10.3 |
| C[C@H]1C[C@@H](P(C)C)[C@H](/N=C(/O)c2cccnc2)C1 | 10.9 |
| C[C@@H]1C[C@H](/N=C(\O)c2cccnc2)[C@H](P(C)C)C1 | 9.9 |

**C12H11NOS (±1 kJ/mol)**

| isomer | ΔH relative to the lowest isomer listed (kJ/mol) |
| --- | --- |
| C=CO[C@@H](/C=C\S)c1ccc(C#N)cc1 | 0.0 |
| C=CO[C@@H](/C=C/S)c1ccc(C#N)cc1 | 3.5 |

**C10H9BClN5O7 (±1.4 kJ/mol)**

| isomer | ΔH relative to the lowest isomer listed (kJ/mol) |
| --- | --- |
| N#C[C@@]1(C(N)=O)OC[C@@]1(Cl)CC(=O)c1nn[nH]c1B(O)OC(=O)O | 5.9 |
| N#C[C@@]1(C(N)=O)OC[C@]1(Cl)CC(=O)c1nn[nH]c1B(O)OC(=O)O | 0.0 |